**Cube of single atoms of Br and K, K11Br7, calculated**

Start (Å):
K 3.22 -0.04 0.10
K 6.71 -0.06 0.07
Br 6.94 2.98 -0.08
Br 7.02 6.34 0.03
K 4.46 7.05 -0.04
Br 1.08 7.06 0.10
K -0.01 4.78 0.02
K 0.08 0.09 5.17
K 4.86 -0.03 7.01
K 7.01 1.18 7.07
K 7.16 4.45 6.95
K 6.31 7.05 6.98
Br 2.96 6.98 7.07
K -0.11 6.60 7.00
K 0.07 3.33 7.02
Br 7.12 -0.06 3.50
Br 7.01 7.04 3.52
Br -0.09 7.07 3.54

Relaxed: K11Br7
Energy released: 16.2 eV, ±2%

Relaxed positions (Å):
K (4.79, 2.25, 0.08); K (5.92, -1.21, 2.02); Br (4.67, -0.73, -0.75); Br (3.74, 5.12, 0.73); K (3.11, 8.07, 1.59); Br (0.48, 7.26, 2.95); K (1.07, 4.25, 2.32); K (1.87, -0.86, 0.78); K (3.40, 1.04, 4.47); K (7.76, 2.65, 5.95); K (5.23, 4.84, 3.55); K (6.34, 7.20, 6.91); Br (3.63, 7.00, 8.40); K (2.06, 7.21, 5.69); K (4.04, 3.95, 8.02); Br (6.31, 1.82, 2.93); Br (4.85, 7.94, 4.19); Br (2.51, 4.03, 5.18)

Heated to 2200 K, 1.5 ps at each temperature: K8Br7 and K3

**Heart of single atoms of Na, Na20**

Start (Å):
Na (0.08, 1.71, -0.01); Na (0.70, 3.07, -0.04); Na (2.10, 3.93, 0.05); Na (3.75, 3.90, -0.06); Na (4.97, 2.74, -0.10); Na (5.40, 1.25, -0.04); Na (4.73, -0.27, -0.04); Na (3.93, -1.37, -0.04); Na (2.65, -2.61, 0.04); Na (1.52, -3.74, 0.03); Na (0.39, -4.93, 0.06); Na (-1.42, -3.71, -0.01); Na (-2.54, -2.61, 0.13); Na (-3.87, -1.37, -0.06); Na (-4.95, -0.30, -0.09); Na (-5.25, 1.32, 0.08); Na (-4.93, 2.74, -0.05); Na (-3.68, 3.82, -0.04); Na (-2.20, 3.85, 0.03); Na (-0.73, 3.10, 0.11)

Relaxed: Na20
Energy released: 1865 kcal/mol, ±2%

Heated to 2200 K, 1.5 ps at each temperature: Na17, Na2 and Na

**Ladder of single atoms of F and Li, Li8F8**

Start (Å):
Li 0.00 1.83 0.10
Li -0.02 3.80 -0.05
Li -0.01 5.54 -0.04
Li 0.06 7.52 -0.01
Li -0.10 9.30 -0.05
Li -0.09 11.18 -0.05
F 3.83 -0.01 -0.15
F 3.93 1.77 0.01
F 3.85 3.77 -0.05
F 3.94 5.58 0.10
F 3.94 7.41 -0.09
F 3.91 9.34 0.04
F 3.85 11.18 0.01
Li 1.92 2.11 0.08
F 2.00 5.92 -0.02
Li 1.97 9.48 -0.09

Relaxed: Li8F8
Energy released: 49.7 eV, ±2%